**Computed enthalpies of isomers (gas phase, 298.15 K, machine-learned potential, ±0.9 kJ/mol)**

C6H7NO2

isomer	ΔH relative to the lowest isomer listed (kJ/mol)
CC(=O)C[C@H]1O[C@H]1C#N	0.0
CC(=O)C[C@H]1O[C@@H]1C#N	5.0

C8H9NO4

isomer	ΔH relative to the lowest isomer listed (kJ/mol)
C#CC/C=N\OC(=O)CCC(=O)O	0.0
C#CC/C=N/OC(=O)CCC(=O)O	1.1

C5H9NOS

isomer	ΔH relative to the lowest isomer listed (kJ/mol)
CS/C=C\NC(C)=O	0.0
CS/C=C/NC(C)=O	12.4

C13H21N5O2S2

isomer	ΔH relative to the lowest isomer listed (kJ/mol)
CCOCN(C[C@H](c1nnc[nH]1)[C@H](OC)SC)c1cscn1	0.0
CCOCN(C[C@H](c1nnc[nH]1)[C@@H](OC)SC)c1cscn1	13.5